Calculated bond strengths (gas phase, 298.15 K, some bonds left out, machine-learned potential, ±2 kJ/mol)

CC(=O)C1(O)CCON1

bond	radicals formed	bond dissociation enthalpy (kJ/mol)
C-C	acetyl radical, C[C]=O + O[C]1CCON1	342.9
N-H	CC(=O)C1(O)CCO[N]1 + hydrogen atom, [H]	344.2
C-O	CC(=O)[C]1CCON1 + hydroxyl radical, [OH]	357.8
C-C	methyl radical, [CH3] + O=[C]C1(O)CCON1	375.3
C-H	CC(=O)C1(O)C[CH]ON1 + hydrogen atom, [H]	401.1
C-H	[CH2]C(=O)C1(O)CCON1 + hydrogen atom, [H]	402.4
C-H	CC(=O)C1(O)[CH]CON1 + hydrogen atom, [H]	418.3
O-H	CC(=O)C1([O])CCON1 + hydrogen atom, [H]	452.1

CC(=O)C1(O)SCC1O

bond	radicals formed	bond dissociation enthalpy (kJ/mol)
C-C	acetyl radical, C[C]=O + O[C]1SCC1O	341.5
C-O	CC(=O)[C]1SCC1O + hydroxyl radical, [OH]	354.6
C-C	methyl radical, [CH3] + O=[C]C1(O)SCC1O	372.0
C-H	CC(=O)C1(O)SC[C]1O + hydrogen atom, [H]	399.1
C-H	[CH2]C(=O)C1(O)SCC1O + hydrogen atom, [H]	402.4
C-H	CC(=O)C1(O)S[CH]C1O + hydrogen atom, [H]	402.5
C-O	CC(=O)C1(O)[CH]CS1 + hydroxyl radical, [OH]	410.9
O-H	CC(=O)C1(O)SCC1[O] + hydrogen atom, [H]	440.6

CC(=O)C1(P(C)C)C(Cl)COCCC1Br

bond	radicals formed	bond dissociation enthalpy (kJ/mol)
C-P	CC(=O)[C]1C(Cl)COCCC1Br + C[P]C	232.8
C-Br	CC(=O)C1(P(C)C)[CH]CCOCC1Cl + bromine atom, [Br]	273.4
C-C	acetyl radical, C[C]=O + CP(C)[C]1C(Cl)COCCC1Br	287.3
C-P	C[P]C1(C(C)=O)C(Cl)COCCC1Br + methyl radical, [CH3]	314.6
C-Cl	CC(=O)C1(P(C)C)[CH]COCCC1Br + chlorine atom, [Cl]	317.3
C-C	methyl radical, [CH3] + CP(C)C1([C]=O)C(Cl)COCCC1Br	342.6
C-H	CC(=O)C1(P(C)C)[C](Cl)COCCC1Br + hydrogen atom, [H]	376.1
C-H	CC(=O)C1(P(C)C)[C](Br)CCOCC1Cl + hydrogen atom, [H]	392.8
C-H	CC(=O)C1(P(C)C)C(Br)[CH]COCC1Cl + hydrogen atom, [H]	401.1
C-H	CC(=O)C1(P(C)C)C(Cl)[CH]OCCC1Br + hydrogen atom, [H]	403.1
C-H	CC(=O)C1(P(C)C)C(Cl)CO[CH]CC1Br + hydrogen atom, [H]	412.1
C-H	[CH2]P(C)C1(C(C)=O)C(Cl)COCCC1Br + hydrogen atom, [H]	414.3
C-H	[CH2]C(=O)C1(P(C)C)C(Cl)COCCC1Br + hydrogen atom, [H]	415.1

CC(=O)C1(Sc2cnc(N(C)C)c3cn[nH]c23)CCCN1

bond	radicals formed	bond dissociation enthalpy (kJ/mol)
C-S	CC(=O)[C]1CCCN1 + CN(C)c1ncc([S])c2[nH]ncc12	168.7
C-C	acetyl radical, C[C]=O + CN(C)c1ncc(S[C]2CCCN2)c2[nH]ncc12	305.2
C-N	C[N]c1ncc(SC2(C(C)=O)CCCN2)c2[nH]ncc12 + methyl radical, [CH3]	305.3
C-C	methyl radical, [CH3] + CN(C)c1ncc(SC2([C]=O)CCCN2)c2[nH]ncc12	360.6
C-H	[CH2]N(C)c1ncc(SC2(C(C)=O)CCCN2)c2[nH]ncc12 + hydrogen atom, [H]	377.8
N-H	CC(=O)C1(Sc2cnc(N(C)C)c3cn[nH]c23)CCC[N]1 + hydrogen atom, [H]	393.8
C-S	CC(=O)C1([S])CCCN1 + CN(C)c1nc[c]c2[nH]ncc12	394.0
C-H	[CH2]C(=O)C1(Sc2cnc(N(C)C)c3cn[nH]c23)CCCN1 + hydrogen atom, [H]	399.7
C-H	CC(=O)C1(Sc2cnc(N(C)C)c3cn[nH]c23)[CH]CCN1 + hydrogen atom, [H]	400.6
C-H	CC(=O)C1(Sc2cnc(N(C)C)c3cn[nH]c23)CC[CH]N1 + hydrogen atom, [H]	400.6
C-N	CC(=O)C1(Sc2cn[c]c3cn[nH]c23)CCCN1 + C[N]C	408.2
N-H	CC(=O)C1(Sc2cnc(N(C)C)c3c2[N]N=C3)CCCN1 + hydrogen atom, [H]	409.1
C-H	CC(=O)C1(Sc2cnc(N(C)C)c3cn[nH]c23)C[CH]CN1 + hydrogen atom, [H]	412.0
C-H	CC(=O)C1(Sc2[c]nc(N(C)C)c3cn[nH]c23)CCCN1 + hydrogen atom, [H]	447.6
C-H	CC(=O)C1(Sc2cnc(N(C)C)c3[c]n[nH]c23)CCCN1 + hydrogen atom, [H]	479.6